## Reaction enthalpies from bond strengths, computed (gas phase, 298.15 K, bond dissociation enthalpies in kcal/mol, ±0.5 kcal/mol)

NCCc1ccncc1 + C -> CC(N)Cc1ccncc1 + [H][H]; broken C-H in NCCc1ccncc1 92.1, C-H in C 104.7; formed C-C in CC(N)Cc1ccncc1 83.7, H-H in [H][H] 104.1; ΔH 196.8 - 187.8 = 9.0 kcal/mol